Deprotonation enthalpies of CS(=O)(=O)CC=Cc1cccc([N+](=O)[O-])c1 (computed, gas phase, 298.15 K, from a machine-learned potential, ±3 kJ/mol)

ion formed: atom; deprotonation enthalpy (kJ/mol)
CS(=O)(=O)[CH-]C=Cc1cccc([N+](=O)[O-])c1: C; 1406
[CH2-]S(=O)(=O)CC=Cc1cccc([N+](=O)[O-])c1: C; 1491